# Computed enthalpies of homolysis (isolated molecules, 298.15 K, from a machine-learned potential, ±0.5 kcal/mol)

## CC(=O)CC(C)C(F)(F)F

bond,radicals formed,enthalpy of homolysis (kcal/mol)
C-F,CC(=O)CC(C)[C](F)F + [F],128.0
C-H,[CH2]C(CC(C)=O)C(F)(F)F + [H],103.0
C-C,C[CH]CC(C)=O + F[C](F)F,100.5
C-H,C[C](CC(C)=O)C(F)(F)F + [H],99.9
C-H,[CH2]C(=O)CC(C)C(F)(F)F + [H],96.4
C-H,CC(=O)[CH]C(C)C(F)(F)F + [H],93.5
C-C,CC(=O)C[CH]C(F)(F)F + [CH3],91.8
C-C,[CH3] + CC(C[C]=O)C(F)(F)F,85.7
C-C,[CH2]C(C)=O + C[CH]C(F)(F)F,85.2
C-C,C[C]=O + [CH2]C(C)C(F)(F)F,84.8

## CC(=O)CC(C)C1CC1

bond,radicals formed,enthalpy of homolysis (kcal/mol)
C-H,CC(=O)CC(C)C1[CH]C1 + [H],108.9
C-H,CC(=O)CC(C)[C]1CC1 + [H],106.4
C-H,[CH2]C(CC(C)=O)C1CC1 + [H],102.0
C-C,C[CH]CC(C)=O + [CH]1CC1,97.8
C-H,[CH2]C(=O)CC(C)C1CC1 + [H],96.4
C-H,C[C](CC(C)=O)C1CC1 + [H],95.4
C-H,CC(=O)[CH]C(C)C1CC1 + [H],92.5
C-C,CC(=O)C[CH]C1CC1 + [CH3],86.9
C-C,[CH3] + CC(C[C]=O)C1CC1,84.3
C-C,C[C]=O + [CH2]C(C)C1CC1,84.1
C-C,[CH2]C(C)=O + C[CH]C1CC1,81.5

## CC(=O)CC(C)N(C)C

bond,radicals formed,enthalpy of homolysis (kcal/mol)
C-H,[CH2]C(CC(C)=O)N(C)C + [H],102.0
C-H,[CH2]C(=O)CC(C)N(C)C + [H],96.8
C-H,CC(=O)[CH]C(C)N(C)C + [H],92.3
C-H,[CH2]N(C)C(C)CC(C)=O + [H],91.9
C-H,C[C](CC(C)=O)N(C)C + [H],91.0
C-C,[CH3] + CC(C[C]=O)N(C)C,85.0
C-C,C[C]=O + [CH2]C(C)N(C)C,84.1
C-C,CC(=O)C[CH]N(C)C + [CH3],80.2
C-N,C[CH]CC(C)=O + C[N]C,77.9
C-N,C[N]C(C)CC(C)=O + [CH3],77.5
C-C,[CH2]C(C)=O + C[CH]N(C)C,75.7

## CC(=O)CC(C)NC(C)=O

bond,radicals formed,enthalpy of homolysis (kcal/mol)
N-H,CC(=O)CC(C)[N]C(C)=O + [H],107.1
C-H,[CH2]C(CC(C)=O)NC(C)=O + [H],102.3
C-H,[CH2]C(=O)NC(C)CC(C)=O + [H],98.3
C-N,CC(=O)CC(C)[NH] + C[C]=O,97.5
C-N,C[CH]CC(C)=O + CC([NH])=O,97.1
C-H,[CH2]C(=O)CC(C)NC(C)=O + [H],96.4
C-H,C[C](CC(C)=O)NC(C)=O + [H],94.3
C-H,CC(=O)[CH]C(C)NC(C)=O + [H],93.2
C-C,CC(=O)CC(C)N[C]=O + [CH3],88.3
C-C,C[C]=O + [CH2]C(C)NC(C)=O,85.4
C-C,[CH3] + CC(=O)NC(C)C[C]=O,84.9
C-C,CC(=O)C[CH]NC(C)=O + [CH3],83.4
C-C,[CH2]C(C)=O + C[CH]NC(C)=O,79.4

## CC(=O)CC(C)OP(=O)(O)O

bond,radicals formed,enthalpy of homolysis (kcal/mol)
O-P,CC(=O)CC(C)O[P](=O)O + [OH],125.4
O-P,CC(=O)CC(C)[O] + O=[P](O)O,118.7
O-H,CC(=O)CC(C)OP([O])(=O)O + [H],115.3
C-H,[CH2]C(CC(C)=O)OP(=O)(O)O + [H],103.9
C-O,C[CH]CC(C)=O + [O]P(=O)(O)O,99.1
C-H,C[C](CC(C)=O)OP(=O)(O)O + [H],97.5
C-H,[CH2]C(=O)CC(C)OP(=O)(O)O + [H],96.5
C-H,CC(=O)[CH]C(C)OP(=O)(O)O + [H],95.1
C-C,CC(=O)C[CH]OP(=O)(O)O + [CH3],90.5
C-C,C[C]=O + [CH2]C(C)OP(=O)(O)O,89.0
C-C,[CH2]C(C)=O + C[CH]OP(=O)(O)O,88.4
C-C,[CH3] + CC(C[C]=O)OP(=O)(O)O,87.8

## CC(=O)CC(C)P(=O)(O)O

bond,radicals formed,enthalpy of homolysis (kcal/mol)
O-P,CC(=O)CC(C)[P](=O)O + [OH],122.3
O-H,CC(=O)CC(C)P([O])(=O)O + [H],115.2
C-H,[CH2]C(CC(C)=O)P(=O)(O)O + [H],101.2
C-H,[CH2]C(=O)CC(C)P(=O)(O)O + [H],96.6
C-H,C[C](CC(C)=O)P(=O)(O)O + [H],95.5
C-P,C[CH]CC(C)=O + O=[P](O)O,93.4
C-H,CC(=O)[CH]C(C)P(=O)(O)O + [H],92.5
C-C,CC(=O)C[CH]P(=O)(O)O + [CH3],87.9
C-C,[CH3] + CC(C[C]=O)P(=O)(O)O,87.7
C-C,C[C]=O + [CH2]C(C)P(=O)(O)O,86.5
C-C,[CH2]C(C)=O + C[CH]P(=O)(O)O,85.2

## CC(=O)CC(C)S(C)(=O)=O

bond,radicals formed,enthalpy of homolysis (kcal/mol)
C-H,[CH2]S(=O)(=O)C(C)CC(C)=O + [H],104.3
C-H,[CH2]C(CC(C)=O)S(C)(=O)=O + [H],101.9
C-H,[CH2]C(=O)CC(C)S(C)(=O)=O + [H],96.5
C-H,C[C](CC(C)=O)S(C)(=O)=O + [H],96.3
C-H,CC(=O)[CH]C(C)S(C)(=O)=O + [H],91.7
C-C,CC(=O)C[CH]S(C)(=O)=O + [CH3],90.4
C-C,[CH3] + CC(C[C]=O)S(C)(=O)=O,86.0
C-C,[CH2]C(C)=O + C[CH]S(C)(=O)=O,85.3
C-C,C[C]=O + [CH2]C(C)S(C)(=O)=O,83.8
C-S,C[CH]CC(C)=O + C[S](=O)=O,72.3
C-S,CC(=O)CC(C)[S](=O)=O + [CH3],71.4

## CC(=O)CC(C)[N+](=O)[O-]

bond,radicals formed,enthalpy of homolysis (kcal/mol)
C-H,[CH2]C(CC(C)=O)[N+](=O)[O-] + [H],102.9
C-H,[CH2]C(=O)CC(C)[N+](=O)[O-] + [H],96.8
C-H,CC(=O)[CH]C(C)[N+](=O)[O-] + [H],94.6
C-H,C[C](CC(C)=O)[N+](=O)[O-] + [H],94.1
C-C,CC(=O)C[CH][N+](=O)[O-] + [CH3],89.4
C-C,[CH3] + CC(C[C]=O)[N+](=O)[O-],86.8
C-C,C[C]=O + [CH2]C(C)[N+](=O)[O-],85.2
C-C,[CH2]C(C)=O + C[CH][N+](=O)[O-],81.5
C-N,C[CH]CC(C)=O + O=[N+][O-],62.8